Effects of one substituent, computed (isolated molecules, 298.15 K, from a machine-learned potential, ±0.5 kcal/mol):

Bond dissociation enthalpy:

{"substituent": "acetamido", "molecule": "CC(=O)Nc1ncc(O)cn1", "product": "CC(=O)Nc1n[c]c(O)cn1 + [H]", "bond_dissociation_enthalpy_kcal_per_mol": 105.9}
{"substituent": "dimethylamino", "molecule": "CN(C)c1ncc(O)cn1", "product": "CN(C)c1n[c]c(O)cn1 + [H]", "bond_dissociation_enthalpy_kcal_per_mol": 106.5}
{"substituent": "carboxy", "molecule": "O=C(O)c1ncc(O)cn1", "product": "O=C(O)c1n[c]c(O)cn1 + [H]", "bond_dissociation_enthalpy_kcal_per_mol": 106.0}
{"substituent": "benzyl", "molecule": "Oc1cnc(Cc2ccccc2)nc1", "product": "Oc1[c]nc(Cc2ccccc2)nc1 + [H]", "bond_dissociation_enthalpy_kcal_per_mol": 105.1}
{"substituent": "vinyl", "molecule": "C=Cc1ncc(O)cn1", "product": "C=Cc1n[c]c(O)cn1 + [H]", "bond_dissociation_enthalpy_kcal_per_mol": 104.8}
{"substituent": "acetyl", "molecule": "CC(=O)c1ncc(O)cn1", "product": "CC(=O)c1n[c]c(O)cn1 + [H]", "bond_dissociation_enthalpy_kcal_per_mol": 104.8}
{"substituent": "phenyl", "molecule": "Oc1cnc(-c2ccccc2)nc1", "product": "Oc1[c]nc(-c2ccccc2)nc1 + [H]", "bond_dissociation_enthalpy_kcal_per_mol": 104.7}
{"substituent": "carbamoyl", "molecule": "NC(=O)c1ncc(O)cn1", "product": "NC(=O)c1n[c]c(O)cn1 + [H]", "bond_dissociation_enthalpy_kcal_per_mol": 105.2}
{"substituent": "cyclopropyl", "molecule": "Oc1cnc(C2CC2)nc1", "product": "Oc1[c]nc(C2CC2)nc1 + [H]", "bond_dissociation_enthalpy_kcal_per_mol": 105.0}
{"substituent": "trifluoromethyl", "molecule": "Oc1cnc(C(F)(F)F)nc1", "product": "Oc1[c]nc(C(F)(F)F)nc1 + [H]", "bond_dissociation_enthalpy_kcal_per_mol": 106.5}
{"substituent": "methoxy", "molecule": "COc1ncc(O)cn1", "product": "COc1n[c]c(O)cn1 + [H]", "bond_dissociation_enthalpy_kcal_per_mol": 105.3}
{"substituent": "acetoxy", "molecule": "CC(=O)Oc1ncc(O)cn1", "product": "CC(=O)Oc1n[c]c(O)cn1 + [H]", "bond_dissociation_enthalpy_kcal_per_mol": 106.6}
{"substituent": "tert-butyl", "molecule": "CC(C)(C)c1ncc(O)cn1", "product": "CC(C)(C)c1n[c]c(O)cn1 + [H]", "bond_dissociation_enthalpy_kcal_per_mol": 106.1}
{"substituent": "mercapto", "molecule": "Oc1cnc(S)nc1", "product": "Oc1[c]nc(S)nc1 + [H]", "bond_dissociation_enthalpy_kcal_per_mol": 105.9}
{"substituent": "bromo", "molecule": "Oc1cnc(Br)nc1", "product": "Oc1[c]nc(Br)nc1 + [H]", "bond_dissociation_enthalpy_kcal_per_mol": 106.4}
{"substituent": "formyl", "molecule": "O=Cc1ncc(O)cn1", "product": "O=Cc1n[c]c(O)cn1 + [H]", "bond_dissociation_enthalpy_kcal_per_mol": 105.4}
{"substituent": "isopropyl", "molecule": "CC(C)c1ncc(O)cn1", "product": "CC(C)c1n[c]c(O)cn1 + [H]", "bond_dissociation_enthalpy_kcal_per_mol": 104.7}
{"substituent": "methylthio", "molecule": "CSc1ncc(O)cn1", "product": "CSc1n[c]c(O)cn1 + [H]", "bond_dissociation_enthalpy_kcal_per_mol": 105.3}
{"substituent": "cyano", "molecule": "N#Cc1ncc(O)cn1", "product": "N#Cc1n[c]c(O)cn1 + [H]", "bond_dissociation_enthalpy_kcal_per_mol": 106.7}
{"substituent": "nitro", "molecule": "O=[N+]([O-])c1ncc(O)cn1", "product": "O=[N+]([O-])c1n[c]c(O)cn1 + [H]", "bond_dissociation_enthalpy_kcal_per_mol": 107.1}
{"substituent": "chloro", "molecule": "Oc1cnc(Cl)nc1", "product": "Oc1[c]nc(Cl)nc1 + [H]", "bond_dissociation_enthalpy_kcal_per_mol": 106.4}
{"substituent": "hydroxy", "molecule": "Oc1cnc(O)nc1", "product": "Oc1[c]nc(O)nc1 + [H]", "bond_dissociation_enthalpy_kcal_per_mol": 106.0}
{"substituent": "H", "molecule": "Oc1cncnc1", "product": "Oc1[c]ncnc1 + [H]", "bond_dissociation_enthalpy_kcal_per_mol": 105.4}
{"substituent": "aminomethyl", "molecule": "NCc1ncc(O)cn1", "product": "NCc1n[c]c(O)cn1 + [H]", "bond_dissociation_enthalpy_kcal_per_mol": 105.0}
{"substituent": "ethynyl", "molecule": "C#Cc1ncc(O)cn1", "product": "C#Cc1n[c]c(O)cn1 + [H]", "bond_dissociation_enthalpy_kcal_per_mol": 105.5}
{"substituent": "ethyl", "molecule": "CCc1ncc(O)cn1", "product": "CCc1n[c]c(O)cn1 + [H]", "bond_dissociation_enthalpy_kcal_per_mol": 104.9}
{"substituent": "methylsulfonyl", "molecule": "CS(=O)(=O)c1ncc(O)cn1", "product": "CS(=O)(=O)c1n[c]c(O)cn1 + [H]", "bond_dissociation_enthalpy_kcal_per_mol": 106.6}
{"substituent": "methyl", "molecule": "Cc1ncc(O)cn1", "product": "Cc1n[c]c(O)cn1 + [H]", "bond_dissociation_enthalpy_kcal_per_mol": 104.9}
{"substituent": "fluoro", "molecule": "Oc1cnc(F)nc1", "product": "Oc1[c]nc(F)nc1 + [H]", "bond_dissociation_enthalpy_kcal_per_mol": 107.1}
{"substituent": "amino", "molecule": "Nc1ncc(O)cn1", "product": "Nc1n[c]c(O)cn1 + [H]", "bond_dissociation_enthalpy_kcal_per_mol": 105.5}
{"substituent": "hydroxymethyl", "molecule": "OCc1ncc(O)cn1", "product": "OCc1n[c]c(O)cn1 + [H]", "bond_dissociation_enthalpy_kcal_per_mol": 105.6}
{"substituent": "methoxycarbonyl", "molecule": "COC(=O)c1ncc(O)cn1", "product": "COC(=O)c1n[c]c(O)cn1 + [H]", "bond_dissociation_enthalpy_kcal_per_mol": 105.2}

Hydrogenation of the C#C bond to C=C with [H][H]:

{"substituent": "methylthio", "molecule": "CSCC#CCCc1ccccc1", "product": "CSCC=CCCc1ccccc1", "reaction_enthalpy_kcal_per_mol": -40.0}
{"substituent": "acetoxy", "molecule": "CC(=O)OCC#CCCc1ccccc1", "product": "CC(=O)OCC=CCCc1ccccc1", "reaction_enthalpy_kcal_per_mol": -41.2}
{"substituent": "acetamido", "molecule": "CC(=O)NCC#CCCc1ccccc1", "product": "CC(=O)NCC=CCCc1ccccc1", "reaction_enthalpy_kcal_per_mol": -41.3}
{"substituent": "phenyl", "molecule": "C(#CCc1ccccc1)CCc1ccccc1", "product": "C(=CCc1ccccc1)CCc1ccccc1", "reaction_enthalpy_kcal_per_mol": -41.2}
{"substituent": "aminomethyl", "molecule": "NCCC#CCCc1ccccc1", "product": "NCCC=CCCc1ccccc1", "reaction_enthalpy_kcal_per_mol": -38.5}
{"substituent": "benzyl", "molecule": "C(#CCCc1ccccc1)CCc1ccccc1", "product": "C(=CCCc1ccccc1)CCc1ccccc1", "reaction_enthalpy_kcal_per_mol": -38.5}
{"substituent": "ethyl", "molecule": "CCCC#CCCc1ccccc1", "product": "CCCC=CCCc1ccccc1", "reaction_enthalpy_kcal_per_mol": -38.2}
{"substituent": "hydroxymethyl", "molecule": "OCCC#CCCc1ccccc1", "product": "OCCC=CCCc1ccccc1", "reaction_enthalpy_kcal_per_mol": -37.0}
{"substituent": "methyl", "molecule": "CCC#CCCc1ccccc1", "product": "CCC=CCCc1ccccc1", "reaction_enthalpy_kcal_per_mol": -38.6}
{"substituent": "vinyl", "molecule": "C=CCC#CCCc1ccccc1", "product": "C=CCC=CCCc1ccccc1", "reaction_enthalpy_kcal_per_mol": -39.0}
{"substituent": "methoxy", "molecule": "COCC#CCCc1ccccc1", "product": "COCC=CCCc1ccccc1", "reaction_enthalpy_kcal_per_mol": -40.3}
{"substituent": "carbamoyl", "molecule": "NC(=O)CC#CCCc1ccccc1", "product": "NC(=O)CC=CCCc1ccccc1", "reaction_enthalpy_kcal_per_mol": -39.0}
{"substituent": "nitro", "molecule": "O=[N+]([O-])CC#CCCc1ccccc1", "product": "O=[N+]([O-])CC=CCCc1ccccc1", "reaction_enthalpy_kcal_per_mol": -42.8}
{"substituent": "methoxycarbonyl", "molecule": "COC(=O)CC#CCCc1ccccc1", "product": "COC(=O)CC=CCCc1ccccc1", "reaction_enthalpy_kcal_per_mol": -40.7}
{"substituent": "tert-butyl", "molecule": "CC(C)(C)CC#CCCc1ccccc1", "product": "CC(C)(C)CC=CCCc1ccccc1", "reaction_enthalpy_kcal_per_mol": -37.9}
{"substituent": "dimethylamino", "molecule": "CN(C)CC#CCCc1ccccc1", "product": "CN(C)CC=CCCc1ccccc1", "reaction_enthalpy_kcal_per_mol": -40.0}
{"substituent": "cyclopropyl", "molecule": "C(#CCC1CC1)CCc1ccccc1", "product": "C(=CCC1CC1)CCc1ccccc1", "reaction_enthalpy_kcal_per_mol": -38.3}
{"substituent": "mercapto", "molecule": "SCC#CCCc1ccccc1", "product": "SCC=CCCc1ccccc1", "reaction_enthalpy_kcal_per_mol": -41.0}
{"substituent": "methylsulfonyl", "molecule": "CS(=O)(=O)CC#CCCc1ccccc1", "product": "CS(=O)(=O)CC=CCCc1ccccc1", "reaction_enthalpy_kcal_per_mol": -40.3}
{"substituent": "chloro", "molecule": "ClCC#CCCc1ccccc1", "product": "ClCC=CCCc1ccccc1", "reaction_enthalpy_kcal_per_mol": -41.4}
{"substituent": "bromo", "molecule": "BrCC#CCCc1ccccc1", "product": "BrCC=CCCc1ccccc1", "reaction_enthalpy_kcal_per_mol": -41.4}
{"substituent": "acetyl", "molecule": "CC(=O)CC#CCCc1ccccc1", "product": "CC(=O)CC=CCCc1ccccc1", "reaction_enthalpy_kcal_per_mol": -39.0}
{"substituent": "cyano", "molecule": "N#CCC#CCCc1ccccc1", "product": "N#CCC=CCCc1ccccc1", "reaction_enthalpy_kcal_per_mol": -42.1}
{"substituent": "trifluoromethyl", "molecule": "FC(F)(F)CC#CCCc1ccccc1", "product": "FC(F)(F)CC=CCCc1ccccc1", "reaction_enthalpy_kcal_per_mol": -40.6}
{"substituent": "formyl", "molecule": "O=CCC#CCCc1ccccc1", "product": "O=CCC=CCCc1ccccc1", "reaction_enthalpy_kcal_per_mol": -39.7}
{"substituent": "amino", "molecule": "NCC#CCCc1ccccc1", "product": "NCC=CCCc1ccccc1", "reaction_enthalpy_kcal_per_mol": -39.6}
{"substituent": "H", "molecule": "CC#CCCc1ccccc1", "product": "CC=CCCc1ccccc1", "reaction_enthalpy_kcal_per_mol": -38.4}
{"substituent": "isopropyl", "molecule": "CC(C)CC#CCCc1ccccc1", "product": "CC(C)CC=CCCc1ccccc1", "reaction_enthalpy_kcal_per_mol": -38.5}
{"substituent": "carboxy", "molecule": "O=C(O)CC#CCCc1ccccc1", "product": "O=C(O)CC=CCCc1ccccc1", "reaction_enthalpy_kcal_per_mol": -40.4}
{"substituent": "hydroxy", "molecule": "OCC#CCCc1ccccc1", "product": "OCC=CCCc1ccccc1", "reaction_enthalpy_kcal_per_mol": -41.0}
{"substituent": "fluoro", "molecule": "FCC#CCCc1ccccc1", "product": "FCC=CCCc1ccccc1", "reaction_enthalpy_kcal_per_mol": -41.4}

Hydrogenation of the C=C bond with [H][H]:

{"substituent": "mercapto", "molecule": "FC(F)C1=CC(S)C1", "product": "FC(F)C1CC(S)C1", "reaction_enthalpy_kcal_per_mol": -34.9}
{"substituent": "cyanomethyl", "molecule": "N#CCC1C=C(C(F)F)C1", "product": "N#CCC1CC(C(F)F)C1", "reaction_enthalpy_kcal_per_mol": -35.3}
{"substituent": "trifluoromethoxy", "molecule": "FC(F)C1=CC(OC(F)(F)F)C1", "product": "FC(F)C1CC(OC(F)(F)F)C1", "reaction_enthalpy_kcal_per_mol": -36.5}
{"substituent": "methylsulfonyl", "molecule": "CS(=O)(=O)C1C=C(C(F)F)C1", "product": "CS(=O)(=O)C1CC(C(F)F)C1", "reaction_enthalpy_kcal_per_mol": -36.3}
{"substituent": "4-chlorophenyl", "molecule": "FC(F)C1=CC(c2ccc(Cl)cc2)C1", "product": "FC(F)C1CC(c2ccc(Cl)cc2)C1", "reaction_enthalpy_kcal_per_mol": -34.3}
{"substituent": "methoxymethyl", "molecule": "COCC1C=C(C(F)F)C1", "product": "COCC1CC(C(F)F)C1", "reaction_enthalpy_kcal_per_mol": -34.9}
{"substituent": "H", "molecule": "FC(F)C1=CCC1", "product": "FC(F)C1CCC1", "reaction_enthalpy_kcal_per_mol": -33.8}